# Calculated geometry (isolated molecules, Å, at the energy minimum)

16
C5H8F2O
O -0.6389 -1.3657 1.0147
H -0.6889 -1.0979 -1.5959
H 0.4262 1.3416 -0.1325
C 0.0466 -0.3051 -1.4555
C -0.8984 0.6890 2.1910
C 1.3978 -0.9469 -1.2886
F 2.3354 -0.0061 -0.8893
C -0.3501 0.5962 -0.3078
C -0.6290 -0.1537 0.9748
H -1.7122 1.3861 1.9924
F 0.0562 0.4681 -2.6132
H -1.2531 1.1446 -0.5848
H -1.1483 0.0531 3.0337
H 1.3440 -1.7201 -0.5257
H 1.7271 -1.3660 -2.2372
H -0.0144 1.2829 2.4240
SMILES: CC(=O)C[C@@H](F)CF

19
C7H5BrN6
N 1.6300 1.5612 -1.7080
H -1.1475 -2.8178 -1.1314
N -1.5106 -2.1744 2.0280
C -0.4092 1.8796 -0.8984
C -0.0070 -1.2929 -0.1153
C -0.6125 -1.2052 2.1649
N 1.5154 1.3387 0.6630
H -0.5193 -0.8064 3.1673
H 0.9752 1.9775 -3.5932
Br -1.8577 2.0440 0.2452
N -1.6886 -2.7306 0.8303
C 1.1334 0.3806 1.4129
C -0.9565 -2.3075 -0.1981
C 0.9206 1.5386 -0.5821
N 0.7264 1.8759 -2.6261
N -0.5067 2.0918 -2.2052
H 1.5750 0.3509 2.4061
H 0.5718 -1.0053 -0.9806
C 0.1678 -0.6988 1.1206
SMILES: Brc1n[nH]nc1/N=C\c1ccnnc1

20
C5H9NO4S
H -0.6672 0.4029 1.4661
H 0.6673 0.4042 2.6694
H -0.9112 -0.3168 3.0879
C 1.4377 -1.3755 0.3996
H 2.2210 -0.7165 0.7655
N 0.8266 0.4734 -0.9903
H -0.4763 0.2358 -2.6644
O -0.8130 -2.4085 1.1863
O -1.6503 2.6532 -2.3808
H 1.8486 -2.3541 0.1507
H -2.3838 3.1133 -1.9530
C -1.1120 1.8414 -1.4547
C 0.0004 1.0084 -2.0480
S 0.3182 -1.7278 1.7489
O -1.5042 1.7772 -0.3214
H 0.0165 -1.4125 -1.2975
H 0.5972 1.6411 -2.7018
C 0.6979 -0.7632 -0.7418
C -0.1973 -0.1320 2.2885
O 1.0838 -2.3440 2.7908
SMILES: CS(=O)(=O)C/C=N/CC(=O)O

20
C5H9NO4S
O -2.5478 0.4870 2.4427
H -0.3988 -0.2708 3.3011
H -1.1446 0.1462 -2.0470
O 2.2687 -0.6332 -2.2479
H 0.3432 1.2069 0.0124
O 1.1877 1.5774 -2.5993
H 2.1187 1.1252 -0.0598
H -0.3814 -1.4386 -1.7357
S 1.2046 0.2888 -1.9747
H 0.1603 0.9999 2.2261
H 1.8655 -1.4917 0.1502
C -0.3261 -0.5165 -2.3071
N 0.6072 -1.0059 1.6415
H -3.3701 0.5554 1.9409
C -1.6068 0.0573 1.5878
H -0.3117 -0.7238 -3.3748
O -1.8282 -0.1944 0.4327
C 1.2211 -0.7215 0.5660
C -0.2525 -0.0142 2.2557
C 1.1912 0.5666 -0.2108
SMILES: CS(=O)(=O)C/C=N\CC(=O)O

13
C4H5BrN2O
C 0.0654 -0.4177 -0.1763
H -0.7342 2.0460 0.7149
N -0.5941 1.3624 1.4476
Br -0.9657 1.3978 -2.2382
H -1.8743 -0.0177 0.5858
O 1.6586 -1.3991 -1.3891
H 1.4344 -2.0185 0.5577
H -0.7596 -0.6884 1.7550
C -0.8416 0.0196 0.9316
H 0.3688 1.4489 1.7456
C 1.0560 -1.3418 -0.1887
C 0.1304 0.0834 -1.5078
N 1.0558 -0.4749 -2.2381
SMILES: NCc1conc1Br

18
C5H10O3
O 1.4074 -0.7827 1.4540
H 1.0095 1.7155 1.1710
H -0.8544 0.3744 2.1477
H -0.5686 2.5246 1.0924
H -1.6199 0.3135 0.5646
C 0.4697 -1.0472 -0.7313
H -0.3707 -1.7332 1.0649
H 0.7977 2.3758 -0.9421
C 0.0192 1.6847 0.7156
H -1.5271 -1.6740 -1.2106
O 0.1148 1.7476 -0.7056
C -0.6577 0.3827 1.0752
H -1.0323 -0.1222 -1.8893
C -0.6982 -1.1346 -1.6675
O 1.6177 -1.1906 -1.0980
H -0.3910 -1.6244 -2.5862
C 0.1941 -0.8433 0.7534
H 2.0899 -0.9666 0.7917
SMILES: CC(=O)[C@@H](O)CCO